Enthalpies of isomers, calculated (gas phase, 298.15 K)

C6H9ClN2O3 (±0.9 kJ/mol)

isomer                                  ΔH relative to the lowest isomer listed (kJ/mol)
CC(=O)N[C@@H]1CC[C@]1(Cl)[N+](=O)[O-]   0
CC(=O)N[C@@H]1CC[C@@]1(Cl)[N+](=O)[O-]  0

C5H12N2OSi (±0.8 kJ/mol)

isomer                  ΔH relative to the lowest isomer listed (kJ/mol)
CN(C)/C=N/C(=O)C[SiH3]  0
CN(C)/C=N\C(=O)C[SiH3]  27

C5H9F3O3S (±2 kJ/mol)

isomer                         ΔH relative to the lowest isomer listed (kJ/mol)
CS(=O)(=O)C[C@@H](O)CC(F)(F)F  0
CS(=O)(=O)CCCOC(F)(F)F         14
C[S@@](=O)C[C@H](CO)OC(F)(F)F  67
C[S@@](=O)COCOCC(F)(F)F        147

C6H7F3OS (±2 kJ/mol)

isomer                    ΔH relative to the lowest isomer listed (kJ/mol)
O=C(/C=C/CC(F)(F)F)CS     0
C=CS[C@@H](C=C)OC(F)(F)F  93

C8H13NO (±0.8 kJ/mol)

isomer                        ΔH relative to the lowest isomer listed (kJ/mol)
CC(=O)[C@@H]1C[C@@H]1/C=C/CN  0
CC(=O)[C@@H]1C[C@H]1/C=C/CN   0
CC(=O)[C@@H]1C[C@H]1/C=C\CN   1
CC(=O)[C@@H]1C[C@@H]1/C=C\CN  9

C3H3F3N2O3 (±2 kJ/mol)

isomer                 ΔH relative to the lowest isomer listed (kJ/mol)
O=C(O)NC(=O)NC(F)(F)F  0
O=CNC(=O)NOC(F)(F)F    242